Conformers of Cc1ccc(Cc2ccccc2C=O)cc1C, calculated (isolated molecules, atoms numbered as in the SMILES, hydrogens last, ±0.1 kcal/mol)

conformer: shape | ΔE (kcal/mol)
1: C4-C5-C6-C7 -95°; C5-C6-C7-C8 5°; C11-C12-C13-O14 178° | 0.00
2: C4-C5-C6-C7 -57°; C5-C6-C7-C8 100°; C11-C12-C13-O14 174° | 0.04
3: C4-C5-C6-C7 127°; C5-C6-C7-C8 102°; C11-C12-C13-O14 174° | 0.08
4: C4-C5-C6-C7 142°; C5-C6-C7-C8 108°; C11-C12-C13-O14 1° | 0.13
5: C4-C5-C6-C7 -37°; C5-C6-C7-C8 110°; C11-C12-C13-O14 -2° | 0.17